Heats of reaction (computed, gas phase, 298.15 K, ±1.8 to 4 kJ/mol)

| reaction | type | heat of reaction (kJ/mol) | ΔG (kJ/mol) |
| --- | --- | --- | --- |
| C#CCN(C)C(=O)CCl + hydrogen, [H][H] = C=CCN(C)C(=O)CCl | hydrogenation of the C#C bond to C=C | -179 | -141 |
| BrC1CSCS1 = C1=CSCS1 + hydrogen bromide, Br | loss of hydrogen bromide | 52 | 7 |
| C=CN1CCC(S)CC1=O + hydrogen, [H][H] = CCN1CCC(S)CC1=O | hydrogenation of the C=C bond | -113 | -79 |
| CC(=O)OC(C)c1ccc(C)cc1 + chlorine, ClCl = CC(=O)OC(CCl)c1ccc(C)cc1 + hydrogen chloride, Cl | chlorination of a saturated carbon | -115 | -113 |
| OCCc1cnsc1Cl + chlorine, ClCl = OC(Cl)Cc1cnsc1Cl + hydrogen chloride, Cl | chlorination of a saturated carbon | -141 | -138 |
| N#Cc1ccc(C2CCC(C3CC3)C2=O)cc1 + methane, C = hydrogen cyanide, C#N + Cc1ccc(C2CCC(C3CC3)C2=O)cc1 | exchange of groups with methane | 39 | 32 |
| COc1cccnc1C(C)=O + water, O = COc1cccnc1C(C)(O)O | hydration of the carbonyl group | -31 | 19 |
| N#Cc1ccnnn1 + water, O = NC(=O)c1ccnnn1 | addition of water to the C≡N bond | -116 | -68 |